Conformers (computed, gas phase, atoms numbered as in the SMILES, hydrogens last, ±0.4 kJ/mol):

O[C@H](c1cnc2ccccc2n1)[C@@H]1c2ccccc2NC[C@H]1Cl:

conformer,shape,ΔE (kJ/mol)
1,H24-O1-C2-C3 14°; O1-C2-C3-C4 170°; O1-C2-C13-C14 57°; hydrogen bond O1-H···N12 1.97 Å,0.00
2,H24-O1-C2-C3 15°; O1-C2-C3-C4 159°; O1-C2-C13-C14 -174°; hydrogen bond O1-H···N12 2.01 Å,0.19
3,H24-O1-C2-C3 13°; O1-C2-C3-C4 172°; O1-C2-C13-C14 59°; hydrogen bond O1-H···N12 1.99 Å,2.16
4,H24-O1-C2-C3 81°; O1-C2-C3-C4 13°; O1-C2-C13-C14 49°,5.87

O[C@H](c1cnc2ccccc2n1)[C@@H]1c2ccccc2NC[C@@H]1Cl:

conformer,shape,ΔE (kJ/mol)
1,H24-O1-C2-C3 16°; O1-C2-C3-C4 169°; O1-C2-C13-C14 52°; hydrogen bond O1-H···N12 1.98 Å,0.00
2,H24-O1-C2-C3 17°; O1-C2-C3-C4 168°; O1-C2-C13-C14 54°; hydrogen bond O1-H···N12 1.98 Å,0.05
3,H24-O1-C2-C3 100°; O1-C2-C3-C4 -17°; O1-C2-C13-C14 63°,12.32
4,H24-O1-C2-C3 40°; O1-C2-C3-C4 133°; O1-C2-C13-C14 -71°; hydrogen bond O1-H···N12 2.20 Å,12.93
5,H24-O1-C2-C3 -4°; O1-C2-C3-C4 180°; O1-C2-C13-C14 -166°; hydrogen bond O1-H···N12 1.90 Å,15.68

O[C@H](c1cnc2cccnc2n1)c1ncn[nH]1:

conformer,shape,ΔE (kJ/mol)
1,H18-O1-C2-C3 -3°; O1-C2-C3-C4 -180°; O1-C2-C13-N14 -174°; hydrogen bond O1-H···N12 1.94 Å,0.00
2,H18-O1-C2-C3 139°; O1-C2-C3-C4 10°; O1-C2-C13-N14 -16°; hydrogen bond O1-H···N14 2.08 Å; hydrogen bond N17-H···N12 2.27 Å,1.36

O[C@H](c1cnc2ncncc2n1)[C@H]1CCSC1:

conformer,shape,ΔE (kJ/mol)
1,H18-O1-C2-C3 8°; O1-C2-C3-C4 171°; O1-C2-C13-C14 -56°; hydrogen bond O1-H···N12 2.01 Å,0.00
2,H18-O1-C2-C3 32°; O1-C2-C3-C4 149°; O1-C2-C13-C14 -176°; hydrogen bond O1-H···N12 2.15 Å,2.79
3,H18-O1-C2-C3 -75°; O1-C2-C3-C4 -43°; O1-C2-C13-C14 176°,3.68
4,H18-O1-C2-C3 94°; O1-C2-C3-C4 -7°; O1-C2-C13-C14 -60°,4.31
5,H18-O1-C2-C3 19°; O1-C2-C3-C4 154°; O1-C2-C13-C14 65°; hydrogen bond O1-H···N12 2.03 Å,4.63

O[C@H](c1cnc2ncncc2n1)[C@@H]1CCSC1:

conformer,shape,ΔE (kJ/mol)
1,H18-O1-C2-C3 34°; O1-C2-C3-C4 147°; O1-C2-C13-C14 -61°; hydrogen bond O1-H···N12 2.16 Å,0.00
2,H18-O1-C2-C3 11°; O1-C2-C3-C4 170°; O1-C2-C13-C14 60°; hydrogen bond O1-H···N12 2.02 Å,0.23
3,H18-O1-C2-C3 164°; O1-C2-C3-C4 -11°; O1-C2-C13-C14 55°,1.21
4,H18-O1-C2-C3 -67°; O1-C2-C3-C4 -45°; O1-C2-C13-C14 -62°,5.52
5,H18-O1-C2-C3 -68°; O1-C2-C3-C4 -46°; O1-C2-C13-C14 -56°,6.48

O[C@H](c1cnc[nH]1)[C@H]1C[C@H]2C[C@@H]3COCC[C@@H]3[C@@H]2CS1:

conformer,shape,ΔE (kJ/mol)
1,H21-O1-C2-C3 81°; O1-C2-C3-C4 -153°; O1-C2-C8-C9 -63°; C2 on C8 equatorial; C11 on C10 equatorial; C17 on C18 equatorial; C11 on C12 axial; C18 on C17 equatorial,0.00
2,H21-O1-C2-C3 -62°; O1-C2-C3-C4 144°; O1-C2-C8-C9 67°; C2 on C8 equatorial; C11 on C10 equatorial; C17 on C18 equatorial; C11 on C12 axial; C18 on C17 equatorial,5.79
3,H21-O1-C2-C3 163°; O1-C2-C3-C4 -44°; O1-C2-C8-C9 173°; C2 on C8 equatorial; C11 on C10 equatorial; C17 on C18 equatorial; C11 on C12 axial; C18 on C17 equatorial,9.41
4,H21-O1-C2-C3 166°; O1-C2-C3-C4 -78°; O1-C2-C8-C9 179°; C2 on C8 equatorial; C11 on C10 equatorial; C17 on C18 equatorial; C11 on C12 axial; C18 on C17 equatorial,10.43